Conformers of CC(=O)C[C@@H]1C[C@@H]1/C=C\N(C)C, computed (gas phase, atoms numbered as in the SMILES, hydrogens last, ±0.4 kJ/mol)

conformer	shape	relative energy (kJ/mol)
1	C1-C2-C4-C5 -164°; C2-C4-C5-C6 172°; C6-C7-C8-C9 -131°; C8-C9-N10-C11 -48°	0.0
2	C1-C2-C4-C5 34°; C2-C4-C5-C6 163°; C6-C7-C8-C9 -135°; C8-C9-N10-C11 -65°	8.9
3	C1-C2-C4-C5 -172°; C2-C4-C5-C6 152°; C6-C7-C8-C9 38°; C8-C9-N10-C11 52°	9.9
4	C1-C2-C4-C5 81°; C2-C4-C5-C6 -89°; C6-C7-C8-C9 -147°; C8-C9-N10-C11 -161°	11.7